Computed bonds broken and formed (isolated molecules, 298.15 K, bond dissociation enthalpies in kJ/mol, ±2 kJ/mol):

CC(C)c1ccnc(Br)c1 + BrBr → CBr + CC(Br)c1ccnc(Br)c1; broken C-C in CC(C)c1ccnc(Br)c1 324, Br-Br in BrBr 192; formed C-Br in CBr 294, C-Br in CC(Br)c1ccnc(Br)c1 243; ΔH 516 - 537 = -21 kJ/mol

CC(C)c1ccnc(C(C)C)c1 + OO → CO + CC(C)c1cc(C(C)O)ccn1; broken C-C in CC(C)c1ccnc(C(C)C)c1 323, O-O in OO 210; formed C-O in CO 384, C-O in CC(C)c1cc(C(C)O)ccn1 351; ΔH 533 - 735 = -202 kJ/mol